## Computed heats of reaction (isolated molecules, 298.15 K, ±0.6 to 1.1 kcal/mol)

reaction,type,ΔH (kcal/mol)
NCCNS(=O)(=O)c1cccc(C2CC2)c1 + C -> CCN + CNS(=O)(=O)c1cccc(C2CC2)c1,exchange of groups with methane,6.7
COC(=O)c1cccc2cc(S(C)(=O)=O)[nH]c12 + ClCl -> COC(=O)c1cc(Cl)cc2cc(S(C)(=O)=O)[nH]c12 + Cl,chlorination of the aromatic ring,-28.2
Cc1ccc(CN(C=O)CC(F)F)cc1 + O[N+](=O)[O-] -> Cc1ccc(CN(C=O)CC(F)F)c([N+](=O)[O-])c1 + O,nitration of the aromatic ring with nitric acid,-28.0
O=[N+]([O-])C1(S(=O)(=O)c2nnc3cncnc3n2)CN1 + O[N+](=O)[O-] -> O=[N+]([O-])c1ncnc2nc(S(=O)(=O)C3([N+](=O)[O-])CN3)nnc12 + O,nitration of the aromatic ring with nitric acid,-18.8
OCCC1(Cl)Cc2nc(NO)sc2C1 -> O=CCC1(Cl)Cc2nc(NO)sc2C1 + [H][H],loss of hydrogen from the alcohol,18.1
CC(C)(C)c1cc(C2CC2)[nH]n1 + C -> CC + CC(C)c1cc(C2CC2)[nH]n1,exchange of groups with methane,4.8
FC(F)(F)c1ccc2ccc(S)nc2c1 + ClCl -> FC(F)(F)c1cc(Cl)c2ccc(S)nc2c1 + Cl,chlorination of the aromatic ring,-28.4
C=COCC(=C)SC + Cl -> C=COCC(CCl)SC,addition of hydrogen chloride to the C=C bond,-13.2